Computed vibrations of COC(=O)[C@@]1(C(=O)O)CSCC[C@@]1(F)/C(F)=C\C(C)C, C13H18F2O4S (isolated molecules, harmonic)

Vibrational wavenumbers, cm⁻¹: 30, 39, 51, 80, 88, 93, 113, 123, 128, 150, 164, 177, 196, 220, 238, 241, 252, 271, 293, 300, 306, 330, 350, 351, 371, 416, 430, 436, 462, 482, 515, 543, 577, 622, 632, 646, 697, 730, 735, 776, 811, 834, 844, 880, 884, 929, 938, 973, 979, 984, 1007, 1020, 1069, 1090, 1098, 1128, 1147, 1149, 1154, 1166, 1184, 1196, 1209, 1220, 1244, 1255, 1283, 1292, 1306, 1332, 1349, 1356, 1364, 1379, 1399, 1402, 1421, 1475, 1476, 1483, 1490, 1494, 1496, 1498, 1506, 1509, 1520, 1735, 1793, 1834, 3028, 3030, 3052, 3068, 3074, 3093, 3100, 3109, 3116, 3120, 3122, 3134, 3136, 3139, 3153, 3178, 3184, 3774
Zero-point energy: 795 kJ/mol
Entropy at 298.15 K (vibrations below 60 cm^-1 counted as 60): 622.2 J/(mol K)
Rotational constants (GHz): 0.443, 0.288, 0.230